Reaction thermochemistry, computed (gas phase, 298.15 K, ±4 kJ/mol)

| reaction | type | reaction enthalpy (kJ/mol) | Gibbs energy of reaction (kJ/mol) | log10 K |
| --- | --- | --- | --- | --- |
| CN=C(CO)C(=O)O + O (water) = O=C(O)C(=O)CO + CN (methylamine) | reverse of the imine formation with methylamine | 23 | 18 | -3.2 |
| CNC(=O)C(=O)CO + O (water) = O=C(O)C(=O)CO + CN (methylamine) | reverse of the condensation of the acid with methylamine | 52 | 50 | -8.7 |
| O=C(O)C(CO)=NO + O (water) = O=C(O)C(=O)CO + NO (hydroxylamine) | reverse of the oxime formation | 54 | 46 | -8.1 |
| COC(O)(CO)C(=O)O = O=C(O)C(=O)CO + CO (methanol) | reverse of the addition of methanol to the carbonyl group | 63 | 5 | -0.9 |
| CC (ethane) + O=COCNC(=O)c1cccc(Cl)c1 = CC(=O)OCNC(=O)c1cccc(Cl)c1 + C (methane) | reverse of the exchange of groups with methane | -44 | -42 | 7.4 |
| CC(=O)O (acetic acid) + O=C(NCO)c1cccc(Cl)c1 = CC(=O)OCNC(=O)c1cccc(Cl)c1 + O (water) | reverse of the hydrolysis of the C(=O)-O bond | -10 | -3 | 0.4 |
| O=C(CCl)OCNC(=O)c1cccc(Cl)c1 + Cl (hydrogen chloride) = CC(=O)OCNC(=O)c1cccc(Cl)c1 + ClCl (chlorine) | reverse of the chlorination of a saturated carbon | 92 | 87 | -15.3 |
| CC(=O)OCNC(=O)c1cccc(Cl)c1[N+](=O)[O-] + O (water) = CC(=O)OCNC(=O)c1cccc(Cl)c1 + O[N+](=O)[O-] (nitric acid) | reverse of the nitration of the aromatic ring with nitric acid | 85 | 77 | -13.4 |
| N#CC(O)c1cc2ccc([N+](=O)[O-])cc2o1 = O=Cc1cc2ccc([N+](=O)[O-])cc2o1 + C#N (hydrogen cyanide) | reverse of the addition of hydrogen cyanide to the carbonyl group | 40 | -6 | 1.0 |
| O=Cc1oc2cc([N+](=O)[O-])ccc2c1[N+](=O)[O-] + O (water) = O=Cc1cc2ccc([N+](=O)[O-])cc2o1 + O[N+](=O)[O-] (nitric acid) | reverse of the nitration of the aromatic ring with nitric acid | 91 | 86 | -15.0 |
| COC(O)c1cc2ccc([N+](=O)[O-])cc2o1 = O=Cc1cc2ccc([N+](=O)[O-])cc2o1 + CO (methanol) | reverse of the addition of methanol to the carbonyl group | 43 | -10 | 1.7 |
| O=[N+]([O-])c1ccc2cc(CO)oc2c1 = O=Cc1cc2ccc([N+](=O)[O-])cc2o1 + [H][H] (hydrogen) | reverse of the hydrogenation of the C=O bond | 74 | 39 | -6.8 |